## Computed bonds broken and formed (gas phase, 298.15 K, bond dissociation enthalpies in kJ/mol, ±2 kJ/mol)

C=Cc1csc(CC)n1 + CCl -> C=Cc1csc(CCC)n1 + Cl; broken C-H in C=Cc1csc(CC)n1 425.6, C-Cl in CCl 349.7; formed C-C in C=Cc1csc(CCC)n1 376.7, H-Cl in Cl 431.1; ΔH 775.3 - 807.8 = -32.5 kJ/mol